Reaction enthalpies from bond strengths, calculated (gas phase, 298.15 K, bond dissociation enthalpies in kJ/mol, machine-learned potential, ±2 kJ/mol):

CC(O)CS(C)(=O)=O + N → CC(N)O + CS(C)(=O)=O: ΔH 23.6 kJ/mol
  broken: C-C in CC(O)CS(C)(=O)=O 382.6, N-H in N 448.6
  formed: C-N in CC(N)O 369.9, C-H in CS(C)(=O)=O 437.7